**Calculated conformers (gas phase, atoms numbered as in the SMILES, hydrogens last, ±0.4 kJ/mol)**

CN(C)/C=C\N(C)COC(F)(F)F

conformer,shape,relative energy (kJ/mol)
1,C1-N2-C4-C5 59°; C4-C5-N6-C7 -171°; C5-N6-C8-O9 71°; N6-C8-O9-C10 -143°; C8-O9-C10-F11 63°,0.00
2,C1-N2-C4-C5 -174°; C4-C5-N6-C7 -169°; C5-N6-C8-O9 71°; N6-C8-O9-C10 -167°; C8-O9-C10-F11 -58°,0.09
3,C1-N2-C4-C5 -57°; C4-C5-N6-C7 169°; C5-N6-C8-O9 -69°; N6-C8-O9-C10 -129°; C8-O9-C10-F11 -59°,1.23
4,C1-N2-C4-C5 -55°; C4-C5-N6-C7 173°; C5-N6-C8-O9 149°; N6-C8-O9-C10 161°; C8-O9-C10-F11 54°,8.31

CN(C)/C=C/N(C)C[S@@](C)=O

conformer,shape,relative energy (kJ/mol)
1,C1-N2-C4-C5 -137°; C4-C5-N6-C7 0°; C5-N6-C8-S9 -72°; N6-C8-S9-C10 178°,0.00
2,C1-N2-C4-C5 -4°; C4-C5-N6-C7 -1°; C5-N6-C8-S9 -84°; N6-C8-S9-C10 71°,1.01
3,C1-N2-C4-C5 136°; C4-C5-N6-C7 2°; C5-N6-C8-S9 90°; N6-C8-S9-C10 -54°,1.85
4,C1-N2-C4-C5 -136°; C4-C5-N6-C7 2°; C5-N6-C8-S9 133°; N6-C8-S9-C10 -56°,4.26